# Bond dissociation enthalpies of CSCOc1cccc(CN)c1, calculated (gas phase, 298.15 K, machine-learned potential, ±0.5 kcal/mol)

bond	radicals formed	bond dissociation enthalpy (kcal/mol)
C-H	CSCOc1cc[c]c(CN)c1 + [H] (hydrogen atom)	113.5
C-H	CSCOc1[c]ccc(CN)c1 + [H] (hydrogen atom)	112.5
C-H	CSCOc1c[c]cc(CN)c1 + [H] (hydrogen atom)	112.5
C-H	CSCOc1[c]c(CN)ccc1 + [H] (hydrogen atom)	111.5
N-H	CSCOc1cccc(C[NH])c1 + [H] (hydrogen atom)	100.5
C-O	CSC[O] + NCc1c[c]ccc1	99.7
C-C	CSCOc1c[c]ccc1 + [CH2]N	95.3
C-H	[CH2]SCOc1cccc(CN)c1 + [H] (hydrogen atom)	95.0
C-H	CS[CH]Oc1cccc(CN)c1 + [H] (hydrogen atom)	93.1
C-H	CSCOc1cccc([CH]N)c1 + [H] (hydrogen atom)	80.5
C-S	[CH3] (methyl radical) + NCc1cccc(OC[S])c1	74.3
C-N	[CH2]c1cccc(OCSC)c1 + [NH2] (amino radical)	73.2
C-S	C[S] + [CH2]Oc1cccc(CN)c1	71.0
C-O	[CH2]SC + NCc1cccc([O])c1	58.8